## Computed interaction energies (gas phase, molecules kept rigid in the shapes that they have in contact, zero with the same shapes far apart, from a machine-learned potential, ±0.1 kcal/mol)

### C/C=C/[N+](=O)[O-] and methyl formate, COC=O, C···O

distance (Å): energy (kcal/mol)
2.87: -2.6
3.07: -5.1
3.27: -5.6
3.47: -5.3
3.67: -4.7
3.97: -3.8
4.27: -2.9
4.77: -2.0
5.27: -1.4
6.27: -0.7
7.27: -0.4
9.27: -0.2

### nitrogen, N#N and sulfur dioxide, O=S=O, N···S

2.94: -0.3
3.14: -0.9
3.34: -1.0
3.54: -1.0
3.74: -0.8
4.04: -0.6
4.34: -0.4
4.84: -0.3
5.34: -0.2
6.34: -0.1
7.34: 0.0
9.34: 0.0